# Bond lengths and angles of CSC[C@H](C)OC(=O)Cc1ccc(N)cc1 (calculated, isolated molecules, atoms numbered as in the SMILES, hydrogens last)

| bond | length (Å) |
| --- | --- |
| C1-S2 | 1.803 |
| S2-C3 | 1.803 |
| C3-C4 | 1.523 |
| C4-C5 | 1.508 |
| C4-O6 | 1.447 |
| O6-C7 | 1.344 |
| C7=O8 | 1.206 |
| C7-C9 | 1.508 |
| C9-C10 | 1.510 |
| C10:C11 | 1.392 |
| C11:C12 | 1.389 |
| C12:C13 | 1.395 |
| C13-N14 | 1.397 |
| C13:C15 | 1.396 |
| C15:C16 | 1.387 |
| C16:C10 | 1.394 |

| angle | value (degrees) |
| --- | --- |
| C1-S2-C3 | 98.8 |
| S2-C3-C4 | 112.8 |
| C3-C4-C5 | 113.1 |
| C3-C4-O6 | 108.1 |
| C5-C4-O6 | 106.5 |
| C4-O6-C7 | 115.7 |
| O6-C7-O8 | 124.1 |
| O6-C7-C9 | 111.0 |
| O8-C7-C9 | 124.8 |
| C7-C9-C10 | 108.7 |
| C9-C10-C11 | 121.2 |
| C9-C10-C16 | 120.5 |
| C11-C10-C16 | 118.2 |
| C10-C11-C12 | 121.1 |